Tautomeric equilibria, computed (isolated molecules, 298.15 K, ±2 kJ/mol)

tautomer A: tautomer B | ΔH (A to B) (kJ/mol) | ΔG (A to B) (kJ/mol) | B at equilibrium (%)
NCNC(=O)C(N)c1ccccc1: NCN=C(O)C(N)c1ccccc1 | 59.6 | 59.5 | <1
NCNC(=O)C(N)c1ccccc1: NCNC(O)=C(N)c1ccccc1 | 87.4 | 90.1 | <1
NCNC(=O)C(N)c1ccccc1: N=C(c1ccccc1)C(O)NCN | 85.2 | 86.4 | <1
COC(=O)C(N)F: COC(O)C(=N)F | 74.5 | 74.7 | <1
COC(=O)C(N)F: COC(O)=C(N)F | 132.0 | 129.2 | <1